**Calculated electron affinities of radicals (isolated molecules, 298.15 K, ±0.5 kcal/mol)**

| radical | anion | electron affinity (kcal/mol) |
| --- | --- | --- |
| [NH]CCC=NCCl | [NH-]CCC=NCCl | 28.7 |
| [O]C(=O)CC(CF)=NO | O=C([O-])CC(CF)=NO | 88.0 |
| O=C(O)[CH]C(CF)=NO | O=C(O)[CH-]C(CF)=NO | 58.0 |
| C[N]c1cnncn1 | C[N-]c1cnncn1 | 68.2 |
| [O]NCc1nn[nH]n1 | [O-]NCc1nn[nH]n1 | 17.2 |
| O[N]Cc1nn[nH]n1 | O[N-]Cc1nn[nH]n1 | 16.1 |
| ONCC1=N[N]N=N1 | ONCc1nn[n-]n1 | 101.1 |